# Enthalpies of isomers (calculated, isolated molecules, 298.15 K, ±0.8 kJ/mol)

## C7H15NOS

isomer: ΔH relative to the lowest isomer listed (kJ/mol)
CN[C@H]1CO[C@@H]1SC(C)C: 4
CN[C@H]1CO[C@H]1SC(C)C: 0

## C8H13NO

C#C[C@H]1NCCC[C@H]1CO: 5
C#C[C@H]1NCCC[C@@H]1CO: 0